**Acidities (computed, isolated molecules, 298.15 K, ±0.5 kcal/mol)**

COC(C)(C)CS

| ion formed | atom | deprotonation enthalpy (kcal/mol) |
| --- | --- | --- |
| COC(C)(C)C[S-] | S | 351.1 |

CC(=O)n1c(F)nnc1N(B(O)O)[Si](C)(C)C

| ion formed | atom | deprotonation enthalpy (kcal/mol) |
| --- | --- | --- |
| [CH2-]C(=O)n1c(F)nnc1N(B(O)O)[Si](C)(C)C | C | 336.1 |

COC(=O)C1CCCC1C(C)C

| ion formed | atom | deprotonation enthalpy (kcal/mol) |
| --- | --- | --- |
| COC(=O)[C-]1CCCC1C(C)C | C | 370.5 |

CC(=O)Nc1ccc2cc(F)oc2c1

| ion formed | atom | deprotonation enthalpy (kcal/mol) |
| --- | --- | --- |
| CC(=O)[N-]c1ccc2cc(F)oc2c1 | N | 344.7 |
| [CH2-]C(=O)Nc1ccc2cc(F)oc2c1 | C | 364.8 |

C#CC(N)C(=O)NCC#N

| ion formed | atom | deprotonation enthalpy (kcal/mol) |
| --- | --- | --- |
| C#CC(N)C(=O)[N-]CC#N | N | 338.3 |
| C#C[C-](N)C(=O)NCC#N | C | 347.5 |
| [C-]#CC(N)C(=O)NCC#N | C | 358.5 |
| C#CC(N)C(=O)N[CH-]C#N | C | 360.9 |

CC(C)(C)C1CCCC(c2ccccc2)N1

| ion formed | atom | deprotonation enthalpy (kcal/mol) |
| --- | --- | --- |
| CC(C)(C)C1CCCC(c2ccccc2)[N-]1 | N | 378.3 |

C#CCCOC(=S)CNC(C)=O

| ion formed | atom | deprotonation enthalpy (kcal/mol) |
| --- | --- | --- |
| C#CCCOC(=S)C[N-]C(C)=O | N | 352.1 |
| [C-]#CCCOC(=S)CNC(C)=O | C | 360.9 |
| C#CCCOC(=S)CNC([CH2-])=O | C | 370.5 |

COC(=O)CCCOS(=O)(=O)O

| ion formed | atom | deprotonation enthalpy (kcal/mol) |
| --- | --- | --- |
| COC(=O)CCCOS(=O)(=O)[O-] | O | 316.4 |